# Conformers, computed (gas phase, atoms numbered as in the SMILES, hydrogens last, ±0.1 kcal/mol)

## N[C@@H]1CO[C@H](N[N+](=O)[O-])C1

| conformer | shape | energy above the lowest (kcal/mol) |
| --- | --- | --- |
| 1 | H11-N1-C2-C3 180°; O4-C5-N6-N7 67°; C5-N6-N7-O8 33°; hydrogen bond N6-H···N1 2.21 Å | 0.00 |
| 2 | H11-N1-C2-C3 -66°; O4-C5-N6-N7 177°; C5-N6-N7-O8 155°; hydrogen bond N6-H···N1 2.25 Å | 2.14 |
| 3 | H11-N1-C2-C3 173°; O4-C5-N6-N7 66°; C5-N6-N7-O8 33° | 4.02 |
| 4 | H11-N1-C2-C3 -58°; O4-C5-N6-N7 154°; C5-N6-N7-O8 -154° | 4.07 |

## N[C@@H]1CO[C@@H](P(=O)(O)O)C1

| conformer | shape | energy above the lowest (kcal/mol) |
| --- | --- | --- |
| 1 | H11-N1-C2-C3 170°; O4-C5-P6-O7 76°; C5-P6-O8-H17 53°; C5-P6-O9-H18 -132° | 0.00 |
| 2 | H11-N1-C2-C3 47°; O4-C5-P6-O7 75°; C5-P6-O8-H17 52°; C5-P6-O9-H18 -130° | 0.02 |
| 3 | H11-N1-C2-C3 52°; O4-C5-P6-O7 -172°; C5-P6-O8-H17 42°; C5-P6-O9-H18 140°; hydrogen bond O8-H···O4 2.29 Å | 0.34 |
| 4 | H11-N1-C2-C3 -64°; O4-C5-P6-O7 -170°; C5-P6-O8-H17 140°; C5-P6-O9-H18 40°; hydrogen bond O9-H···O4 2.26 Å | 0.37 |
| 5 | H11-N1-C2-C3 -172°; O4-C5-P6-O7 -166°; C5-P6-O8-H17 143°; C5-P6-O9-H18 38°; hydrogen bond O9-H···O4 2.19 Å | 0.84 |

## N[C@@H]1CO[C@H](P(=O)(O)O)C1

| conformer | shape | energy above the lowest (kcal/mol) |
| --- | --- | --- |
| 1 | H11-N1-C2-C3 -61°; O4-C5-P6-O7 -179°; C5-P6-O8-H17 -73°; C5-P6-O9-H18 -25°; hydrogen bond O9-H···N1 1.75 Å | 0.00 |
| 2 | H11-N1-C2-C3 -61°; O4-C5-P6-O7 -176°; C5-P6-O8-H17 -27°; C5-P6-O9-H18 112°; hydrogen bond O8-H···N1 1.75 Å | 0.04 |
| 3 | H11-N1-C2-C3 -177°; O4-C5-P6-O7 70°; C5-P6-O8-H17 -7°; C5-P6-O9-H18 -124°; hydrogen bond O8-H···N1 1.75 Å | 1.44 |
| 4 | H11-N1-C2-C3 -173°; O4-C5-P6-O7 -79°; C5-P6-O8-H17 131°; C5-P6-O9-H18 -50°; hydrogen bond N1-H···O7 2.18 Å; hydrogen bond O9-H···O4 2.29 Å | 3.41 |
| 5 | H11-N1-C2-C3 -66°; O4-C5-P6-O7 170°; C5-P6-O8-H17 -138°; C5-P6-O9-H18 -40°; hydrogen bond O9-H···O4 2.25 Å | 5.53 |

## NC[C@@H]1C[C@@H](C(F)(F)F)CO1

| conformer | shape | energy above the lowest (kcal/mol) |
| --- | --- | --- |
| 1 | H12-N1-C2-C3 69°; N1-C2-C3-C4 55°; C4-C5-C6-F7 177° | 0.00 |
| 2 | H12-N1-C2-C3 -61°; N1-C2-C3-C4 -179°; C4-C5-C6-F7 174° | 0.38 |
| 3 | H12-N1-C2-C3 63°; N1-C2-C3-C4 177°; C4-C5-C6-F7 174° | 0.46 |
| 4 | H12-N1-C2-C3 67°; N1-C2-C3-C4 59°; C4-C5-C6-F7 58° | 0.74 |
| 5 | H12-N1-C2-C3 -69°; N1-C2-C3-C4 59°; C4-C5-C6-F7 -66° | 0.91 |

## NC[C@@H]1C[C@H](C(F)(F)F)CO1

| conformer | shape | energy above the lowest (kcal/mol) |
| --- | --- | --- |
| 1 | H12-N1-C2-C3 180°; N1-C2-C3-C4 55°; C4-C5-C6-F7 179° | 0.00 |
| 2 | H12-N1-C2-C3 49°; N1-C2-C3-C4 60°; C4-C5-C6-F7 -60° | 0.49 |
| 3 | H12-N1-C2-C3 67°; N1-C2-C3-C4 59°; C4-C5-C6-F7 -176° | 0.62 |
| 4 | H12-N1-C2-C3 -178°; N1-C2-C3-C4 -179°; C4-C5-C6-F7 -56° | 1.11 |
| 5 | H12-N1-C2-C3 -52°; N1-C2-C3-C4 177°; C4-C5-C6-F7 -176° | 1.24 |

## NC[C@@H]1C[C@@H](C2CC2)CO1

| conformer | shape | energy above the lowest (kcal/mol) |
| --- | --- | --- |
| 1 | H11-N1-C2-C3 -178°; N1-C2-C3-C4 55°; C4-C5-C6-C7 -158° | 0.00 |
| 2 | H11-N1-C2-C3 67°; N1-C2-C3-C4 62°; C4-C5-C6-C7 -87° | 0.50 |
| 3 | H11-N1-C2-C3 54°; N1-C2-C3-C4 57°; C4-C5-C6-C7 -88° | 0.83 |
| 4 | H11-N1-C2-C3 170°; N1-C2-C3-C4 -70°; C4-C5-C6-C7 -88° | 1.59 |
| 5 | H11-N1-C2-C3 64°; N1-C2-C3-C4 173°; C4-C5-C6-C7 -31° | 1.77 |